# Computed effects of one substituent (isolated molecules, 298.15 K, machine-learned potential, ±0.02 eV)

## Bond dissociation enthalpy

substituent: molecule | product | bond dissociation enthalpy (eV)
- bromo: NC(CCl)CBr | N[CH]CBr + [CH2]Cl | 3.323
- chloro: NC(CCl)CCl | N[CH]CCl + [CH2]Cl | 3.452
- mercapto: NC(CS)CCl | N[CH]CS + [CH2]Cl | 3.522
- formyl: NC(CCl)CC=O | N[CH]CC=O + [CH2]Cl | 3.562
- carbamoyl: NC(=O)CC(N)CCl | N[CH]CC(N)=O + [CH2]Cl | 3.585

- methylsulfonyl: CN(C)C(N)C(=O)NCS(C)(=O)=O | CN(C)[CH]C(=O)NCS(C)(=O)=O + [NH2] | 3.209
- nitro: CN(C)C(N)C(=O)NC[N+](=O)[O-] | CN(C)[CH]C(=O)NC[N+](=O)[O-] + [NH2] | 3.366
- hydroxy: CN(C)C(N)C(=O)NCO | CN(C)[CH]C(=O)NCO + [NH2] | 3.394
- amino: CN(C)C(N)C(=O)NCN | CN(C)[CH]C(=O)NCN + [NH2] | 3.441
- methyl: CCNC(=O)C(N)N(C)C | CCNC(=O)[CH]N(C)C + [NH2] | 3.468

## Oxidation of the C(=O)-H group with hydrogen peroxide with OO

substituent: molecule | product | reaction enthalpy (eV)
- oxiranyl: O=CN(CCO)CC1CO1 | O=C(O)N(CCO)CC1CO1 + O | -3.664
- acetoxy: CC(=O)OCN(C=O)CCO | CC(=O)OCN(CCO)C(=O)O + O | -3.576
- vinyl: C=CCN(C=O)CCO | C=CCN(CCO)C(=O)O + O | -3.559
- 2-oxopropyl: CC(=O)CCN(C=O)CCO | CC(=O)CCN(CCO)C(=O)O + O | -3.535
- 2-thienyl: O=CN(CCO)Cc1cccs1 | O=C(O)N(CCO)Cc1cccs1 + O | -3.521